# Bond dissociation enthalpy by substituent, computed (gas phase, 298.15 K, from a machine-learned potential, ±2 kJ/mol)

| substituent | molecule | product | bond dissociation enthalpy (kJ/mol) |
| --- | --- | --- | --- |
| dimethoxyphosphoryl | COP(=O)(OC)c1cccc(CC(=O)O)c1 | COP(=O)(OC)c1cc[c]c(CC(=O)O)c1 + [H] | 471 |
| dimethylphosphoryl | CP(C)(=O)c1cccc(CC(=O)O)c1 | CP(C)(=O)c1cc[c]c(CC(=O)O)c1 + [H] | 472 |
| chloromethyl | O=C(O)Cc1cccc(CCl)c1 | O=C(O)Cc1[c]ccc(CCl)c1 + [H] | 472 |
| phosphono | O=C(O)Cc1cccc(P(=O)(O)O)c1 | O=C(O)Cc1[c]ccc(P(=O)(O)O)c1 + [H] | 473 |
| trifluoromethyl | O=C(O)Cc1cccc(C(F)(F)F)c1 | O=C(O)Cc1[c]ccc(C(F)(F)F)c1 + [H] | 474 |
| ethynyl | C#Cc1cccc(CC(=O)O)c1 | C#Cc1cc[c]c(CC(=O)O)c1 + [H] | 474 |
| azido | [N-]=[N+]=Nc1cccc(CC(=O)O)c1 | [N-]=[N+]=Nc1cc[c]c(CC(=O)O)c1 + [H] | 476 |
| hydroperoxy | O=C(O)Cc1cccc(OO)c1 | O=C(O)Cc1[c]ccc(OO)c1 + [H] | 476 |

| substituent | molecule | product | bond dissociation enthalpy (kJ/mol) |
| --- | --- | --- | --- |
| 2-hydroxyethyl | OCCCc1ccccc1 | OCCCc1[c]cccc1 + [H] | 469 |
| dimethylphosphino | CP(C)Cc1ccccc1 | CP(C)Cc1[c]cccc1 + [H] | 470 |
| benzyl | c1ccc(CCc2ccccc2)cc1 | [c]1ccccc1CCc1ccccc1 + [H] | 470 |
| aminomethyl | NCCc1ccccc1 | NCCc1[c]cccc1 + [H] | 470 |
| cyanomethyl | N#CCCc1ccccc1 | N#CCCc1[c]cccc1 + [H] | 471 |
| 4-methylphenyl | Cc1ccc(Cc2ccccc2)cc1 | Cc1ccc(Cc2[c]cccc2)cc1 + [H] | 471 |
| 4-aminophenyl | Nc1ccc(Cc2ccccc2)cc1 | Nc1ccc(Cc2[c]cccc2)cc1 + [H] | 471 |
| methoxymethyl | COCCc1ccccc1 | COCCc1[c]cccc1 + [H] | 471 |
| silyl | [SiH3]Cc1ccccc1 | [SiH3]Cc1[c]cccc1 + [H] | 471 |
| 4-pyridyl | c1ccc(Cc2ccncc2)cc1 | [c]1ccccc1Cc1ccncc1 + [H] | 471 |
| dimethylamino | CN(C)Cc1ccccc1 | CN(C)Cc1[c]cccc1 + [H] | 471 |
| 4-nitrophenyl | O=[N+]([O-])c1ccc(Cc2ccccc2)cc1 | O=[N+]([O-])c1ccc(Cc2[c]cccc2)cc1 + [H] | 472 |
| mercapto | SCc1ccccc1 | SCc1[c]cccc1 + [H] | 472 |
| methylsulfonyl | CS(=O)(=O)Cc1ccccc1 | CS(=O)(=O)Cc1[c]cccc1 + [H] | 472 |
| acetoxy | CC(=O)OCc1ccccc1 | CC(=O)OCc1[c]cccc1 + [H] | 472 |
| 2-furyl | c1ccc(Cc2ccco2)cc1 (2-benzylfuran) | [c]1ccccc1Cc1ccco1 + [H] | 472 |
| methoxycarbonyl | COC(=O)Cc1ccccc1 | COC(=O)Cc1[c]cccc1 + [H] | 473 |
| trifluoromethyl | FC(F)(F)Cc1ccccc1 | FC(F)(F)Cc1[c]cccc1 + [H] | 473 |
| bromo | BrCc1ccccc1 | BrCc1[c]cccc1 + [H] | 473 |
| methylthio | CSCc1ccccc1 | CSCc1[c]cccc1 + [H] | 474 |

| substituent | molecule | product | bond dissociation enthalpy (kJ/mol) |
| --- | --- | --- | --- |
| vinyl | C#Cc1cccc(C(=O)CC=C)c1 | C#Cc1cccc([C]=O)c1 + [CH2]C=C | 290 |
| phenyl | C#Cc1cccc(C(=O)Cc2ccccc2)c1 | C#Cc1cccc([C]=O)c1 + [CH2]c1ccccc1 | 302 |
| cyano | C#Cc1cccc(C(=O)CC#N)c1 | C#Cc1cccc([C]=O)c1 + [CH2]C#N | 312 |
| formyl | C#Cc1cccc(C(=O)CC=O)c1 | C#Cc1cccc([C]=O)c1 + [CH2]C=O | 317 |
| methylthio | C#Cc1cccc(C(=O)CSC)c1 | C#Cc1cccc([C]=O)c1 + [CH2]SC | 322 |
| mercapto | C#Cc1cccc(C(=O)CS)c1 | C#Cc1cccc([C]=O)c1 + [CH2]S | 323 |
| acetyl | C#Cc1cccc(C(=O)CC(C)=O)c1 | C#Cc1cccc([C]=O)c1 + [CH2]C(C)=O | 327 |
| carboxy | C#Cc1cccc(C(=O)CC(=O)O)c1 | C#Cc1cccc([C]=O)c1 + [CH2]C(=O)O | 329 |
| methoxy | C#Cc1cccc(C(=O)COC)c1 | C#Cc1cccc([C]=O)c1 + [CH2]OC | 329 |
| methoxycarbonyl | C#Cc1cccc(C(=O)CC(=O)OC)c1 | C#Cc1cccc([C]=O)c1 + [CH2]C(=O)OC | 330 |
| chloro | C#Cc1cccc(C(=O)CCl)c1 | C#Cc1cccc([C]=O)c1 + [CH2]Cl | 333 |
| acetamido | C#Cc1cccc(C(=O)CNC(C)=O)c1 | C#Cc1cccc([C]=O)c1 + [CH2]NC(C)=O | 333 |
| cyclopropyl | C#Cc1cccc(C(=O)CC2CC2)c1 | C#Cc1cccc([C]=O)c1 + [CH2]C1CC1 | 341 |
| carbamoyl | C#Cc1cccc(C(=O)CC(N)=O)c1 | C#Cc1cccc([C]=O)c1 + [CH2]C(N)=O | 342 |
| fluoro | C#Cc1cccc(C(=O)CF)c1 | C#Cc1cccc([C]=O)c1 + [CH2]F | 342 |
| acetoxy | C#Cc1cccc(C(=O)COC(C)=O)c1 | C#Cc1cccc([C]=O)c1 + [CH2]OC(C)=O | 344 |
| trifluoromethyl | C#Cc1cccc(C(=O)CC(F)(F)F)c1 | C#Cc1cccc([C]=O)c1 + [CH2]C(F)(F)F | 349 |
| ethyl | C#Cc1cccc(C(=O)CCC)c1 | C#Cc1cccc([C]=O)c1 + [CH2]CC | 355 |
| aminomethyl | C#Cc1cccc(C(=O)CCN)c1 | C#Cc1cccc([C]=O)c1 + [CH2]CN | 361 |
| hydroxymethyl | C#Cc1cccc(C(=O)CCO)c1 | C#Cc1cccc([C]=O)c1 + [CH2]CO | 364 |